Electron affinities of radicals (computed, gas phase, 298.15 K, ±0.5 kcal/mol)

radical: anion | electron affinity (kcal/mol)
[CH2]C(=O)NCOCN(C)C: [CH2-]C(=O)NCOCN(C)C | 41.7
[CH2]C(=O)NCOCN: [CH2-]C(=O)NCOCN | 46.2
CC(=O)[N]COCN(C)C: CC(=O)[N-]COCN(C)C | 66.7
CC(=O)[N]COCN: CC(=O)[N-]COCN | 69.7